## Reaction enthalpies from bond strengths, computed (gas phase, 298.15 K, bond dissociation enthalpies in kcal/mol, ±0.5 kcal/mol)

O=C(O)c1cc(=O)cco1 + C -> CO + O=Cc1cc(=O)cco1
Broken: O-C in O=C(O)c1cc(=O)cco1 109.5, C-H in C 104.7
Formed: O-C in CO 91.8, C-H in O=Cc1cc(=O)cco1 92.3
ΔH = 214.2 - 184.1 = 30.1 kcal/mol